Calculated positions (Å), a relaxed molecule. Atoms in the order of the SMILES, hydrogens last

C=C(C)CC(=O)[C@@H](C)O:

Bonds of each atom but hydrogen, with their lengths:
C1: C2 1.334, H10 1.080, H11 1.082
C2: C1 1.334, C3 1.499, C4 1.508
C3: C2 1.499, H12 1.091, H13 1.092, H14 1.087
C4: C2 1.508, C5 1.513, H15 1.091, H16 1.091
C5: C4 1.513, O6 1.214, C7 1.520
O6: C5 1.214
C7: C5 1.520, C8 1.522, O9 1.404, H17 1.096
C8: C7 1.522, H18 1.090, H19 1.088, H20 1.088
O9: C7 1.404, H21 0.966

C7 [C@@H]: H17, C8, O9 clockwise seen from C5

{"atoms": ["C", "C", "C", "C", "C", "O", "C", "C", "O", "H", "H", "H", "H", "H", "H", "H", "H", "H", "H", "H", "H"],
 "positions": [[-1.796, 1.476, 0.353], [-1.17, 0.42, 0.875], [-1.877, -0.86, 1.204], [0.306, 0.446, 1.181], [1.079, -0.597, 0.404], [1.784, -1.417, 0.956], [0.961, -0.612, -1.111], [1.427, 0.705, -1.716], [1.707, -1.681, -1.632], [-2.856, 1.452, 0.147], [-1.265, 2.392, 0.13], [-1.761, -1.1, 2.262], [-1.456, -1.697, 0.644], [-2.938, -0.795, 0.976], [0.717, 1.429, 0.945], [0.483, 0.244, 2.238], [-0.099, -0.755, -1.35], [2.446, 0.928, -1.401], [1.417, 0.61, -2.8], [0.772, 1.527, -1.434], [2.115, -2.113, -0.87]]}